Vibrations, calculated (gas phase, harmonic)

**CSC1CCN(O)CC1, C6H13NOS**

Frequencies (harmonic, cm-1): 49, 93, 169, 174, 225, 237, 267, 344, 352, 392, 435, 484, 496, 598, 737, 752, 803, 818, 891, 926, 975, 979, 984, 1024, 1054, 1067, 1102, 1113, 1150, 1202, 1235, 1278, 1286, 1309, 1335, 1356, 1359, 1368, 1385, 1392, 1411, 1471, 1479, 1489, 1492, 1504, 1523, 2994, 3005, 3034, 3041, 3042, 3054, 3091, 3101, 3104, 3106, 3127, 3144, 3834
Zero-point energy: 503.9 kJ/mol
Entropy at 298.15 K (vibrations below 60 cm^-1 counted as 60): 405.8 J/(mol K)
Rotational constants (GHz): 2.736, 0.843, 0.791

**CSC1CCN(S(C)(=O)=O)CC1, C7H15NO2S2**

Frequencies (harmonic, cm-1): 42, 55, 64, 131, 150, 172, 199, 214, 229, 264, 334, 336, 347, 367, 406, 460, 480, 521, 530, 588, 697, 739, 752, 792, 826, 871, 928, 962, 974, 978, 978, 985, 1024, 1054, 1078, 1110, 1119, 1165, 1197, 1219, 1245, 1265, 1307, 1344, 1353, 1355, 1359, 1366, 1394, 1394, 1406, 1424, 1463, 1470, 1471, 1479, 1489, 1491, 1502, 1514, 2983, 2996, 3039, 3044, 3046, 3058, 3060, 3094, 3104, 3130, 3136, 3138, 3146, 3166, 3168
Zero-point energy: 596.6 kJ/mol
Entropy at 298.15 K (vibrations below 60 cm^-1 counted as 60): 477.6 J/(mol K)
Rotational constants (GHz): 1.677, 0.384, 0.373

**CSC1CCN(SC)CC1, C7H15NS2**

Frequencies (harmonic, cm-1): 34, 52, 69, 135, 163, 180, 186, 232, 248, 273, 312, 348, 373, 433, 475, 494, 701, 733, 741, 787, 822, 890, 939, 947, 974, 975, 980, 989, 1009, 1050, 1064, 1122, 1134, 1167, 1201, 1239, 1275, 1296, 1325, 1326, 1348, 1358, 1370, 1379, 1385, 1407, 1463, 1475, 1479, 1487, 1491, 1494, 1498, 1510, 2950, 2953, 3013, 3041, 3041, 3041, 3045, 3095, 3097, 3101, 3103, 3128, 3135, 3143, 3145
Zero-point energy: 567.4 kJ/mol
Entropy at 298.15 K (vibrations below 60 cm^-1 counted as 60): 457.3 J/(mol K)
Rotational constants (GHz): 2.850, 0.415, 0.393